Heats of reaction (computed, gas phase, 298.15 K, ±3 kJ/mol)

| reaction | ΔH (kJ/mol) | Gibbs energy of reaction (kJ/mol) |
| --- | --- | --- |
| O=CCCc1cccc(C(=O)O)c1 = O=CCCc1ccccc1 + O=C=O | -15.1 | -62.9 |
| O=CCCc1cccc(C(=O)O)c1 + CN = CN=CCCc1cccc(C(=O)O)c1 + O | -19.4 | -13.0 |
| CN(C)C1CCC(CO)C1 + C = CC1CCC(N(C)C)C1 + CO | 22.9 | 13.6 |
| CN(C)C1CCC(CO)C1 + ClCl = CN(CCl)C1CCC(CO)C1 + Cl | -146.7 | -144.8 |
| CS(=O)(=O)CC=NCC(N)=O + ClCl = NC(=O)CN=CCS(=O)(=O)CCl + Cl | -97.1 | -94.0 |
| CS(=O)(=O)CC=NCC(N)=O + [H][H] = CS(=O)(=O)CCNCC(N)=O | -93.9 | -54.5 |
| CC(=O)NCC(O)CN[N+](=O)[O-] + ClCl = O=C(CCl)NCC(O)CN[N+](=O)[O-] + Cl | -91.0 | -88.7 |
| CC(=O)NCC(O)CN[N+](=O)[O-] + C = CC + O=CNCC(O)CN[N+](=O)[O-] | 47.9 | 44.5 |
| COC(=O)c1cc(CC2CCC3CCCC3N2)ccc1SC + C = COC=O + CSc1ccc(CC2CCC3CCCC3N2)cc1C | 24.3 | 12.3 |
| COC(=O)c1cc(CC2CCC3CCCC3N2)ccc1SC + O = CO + CSc1ccc(CC2CCC3CCCC3N2)cc1C(=O)O | 27.1 | 20.4 |
| COC(=O)c1ncccc1[N+](=O)[O-] + ClCl = O=C(OCCl)c1ncccc1[N+](=O)[O-] + Cl | -114.3 | -110.6 |
| COC(=O)c1ncccc1[N+](=O)[O-] + O[N+](=O)[O-] = COC(=O)c1nc([N+](=O)[O-])ccc1[N+](=O)[O-] + O | -104.7 | -99.3 |